Computed interaction energies (isolated molecules, molecules kept rigid in the shapes that they have in contact, zero with the same shapes far apart, machine-learned potential, ±0.1 kcal/mol):

**[NH4+] and CC(N)=O, H···O**

distance (Å): energy (kcal/mol)
1.09: -16.8
1.29: -33.1
1.49: -36.4
1.69: -34.7
1.89: -31.3
2.19: -25.7
2.49: -20.9
2.99: -15.3
3.49: -11.6
4.49: -7.4
5.49: -5.2
7.49: -2.9

**C=C=CN(C)C and COC=O, N···C**

2.71: -2.1
2.91: -4.3
3.11: -4.8
3.31: -4.6
3.51: -4.0
3.81: -3.0
4.11: -2.2
4.61: -1.3
5.11: -0.8
6.11: -0.3
7.11: -0.1
9.11: 0.0

**NC#[N+][O-] and Fc1ccccc1, N···C**

2.76: -3.2
2.96: -5.6
3.16: -6.2
3.36: -5.9
3.56: -5.2
3.86: -4.1
4.16: -3.2
4.66: -2.1
5.16: -1.4
6.16: -0.6
7.16: -0.3
9.16: -0.1

**S[C@@H]1C=N1 and CC(C)=O, N···C**

2.67: -2.8
2.87: -5.3
3.07: -5.8
3.27: -5.5
3.47: -4.9
3.77: -3.9
4.07: -3.0
4.57: -1.9
5.07: -1.3
6.07: -0.6
7.07: -0.4
9.07: -0.2

**[C-]#[N+]CCl and ClC(Cl)Cl, Cl···Cl**

3.51: -2.6
3.71: -4.4
3.91: -4.8
4.11: -4.6
4.31: -4.0
4.61: -3.2
4.91: -2.4
5.41: -1.5
5.91: -1.0
6.91: -0.4
7.91: -0.2
9.91: -0.1

**CS and C=C, S···C**

3.28: -1.0
3.48: -1.9
3.68: -2.1
3.88: -2.0
4.08: -1.7
4.38: -1.3
4.68: -1.0
5.18: -0.6
5.68: -0.3
6.68: -0.1
7.68: -0.1
9.68: 0.0